**Electron affinities of radicals, computed (isolated molecules, 298.15 K, ±0.5 kcal/mol)**

radical: anion; electron affinity (kcal/mol)
- [O]c1nc(C=O)c[nH]1: O=Cc1c[nH]c([O-])n1; 61.0
- O=Cc1c[nH]c([S])n1: O=Cc1c[nH]c([S-])n1; 65.9
- [O]Cc1nc(C=O)c[nH]1: O=Cc1c[nH]c(C[O-])n1; 67.8
- O=CC1=C[N]C(O)=N1: O=Cc1c[n-]c(O)n1; 70.4
- O=CC1=NC(C2CC2)=C[N]1: O=Cc1nc(C2CC2)c[n-]1; 71.1
- O=CC1=C[N]C(S)=N1: O=Cc1c[n-]c(S)n1; 74.4
- O=CC1=C[N]C(c2ccccc2)=N1: O=Cc1c[n-]c(-c2ccccc2)n1; 75.6
- O=CC1=NC(c2ccccc2)=C[N]1: O=Cc1nc(-c2ccccc2)c[n-]1; 76.2
- O=CC1=C[N]C(F)=N1: O=Cc1c[n-]c(F)n1; 80.9
- O=CC1=C[N]C(CO)=N1: O=Cc1c[n-]c(CO)n1; 81.6
- O=C(O)C1=NC=C[N]1: O=C(O)c1ncc[n-]1; 82.9
- O=CC1=NC(Br)=C[N]1: O=Cc1nc(Br)c[n-]1; 83.1
- O=C(O)C1=NC(F)=C[N]1: O=C(O)c1nc(F)c[n-]1; 84.4
- [O]C(=O)c1ncc[nH]1: O=C([O-])c1ncc[nH]1; 89.4
- O=CC1=C[N]C(C(F)(F)F)=N1: O=Cc1c[n-]c(C(F)(F)F)n1; 93.0
- [O]C(=O)c1nc(F)c[nH]1: O=C([O-])c1nc(F)c[nH]1; 94.5
- [O]C(=O)c1nc([N+](=O)[O-])c[nH]1: O=C([O-])c1nc([N+](=O)[O-])c[nH]1; 103.9
- O=C(O)C1=NC([N+](=O)[O-])=C[N]1: O=C(O)c1nc([N+](=O)[O-])c[n-]1; 106.5